# Computed electron affinities of radicals (isolated molecules, 298.15 K, ±3 kJ/mol)

radical	anion	electron affinity (kJ/mol)
[NH]c1n[nH]c(S(=O)(=O)NCNCN)c1C(N)=O	[NH-]c1n[nH]c(S(=O)(=O)NCNCN)c1C(N)=O	268
NCNCNS(=O)(=O)C1=C(C(N)=O)C(N)=N[N]1	NCNCNS(=O)(=O)c1[n-]nc(N)c1C(N)=O	305
[NH]C(=O)c1c(N)n[nH]c1S(=O)(=O)NCNCN	[NH-]C(=O)c1c(N)n[nH]c1S(=O)(=O)NCNCN	352
NCNC[N]S(=O)(=O)c1[nH]nc(N)c1C(N)=O	NCNC[N-]S(=O)(=O)c1[nH]nc(N)c1C(N)=O	400